Geometry of CN[C@H]1CC[C@H](C#N)OC1, C7H12N2O, calculated (gas phase, Å, at the energy minimum)

Rotational constants (GHz): 3.845, 0.689, 0.613

22
CN[C@H]1CC[C@H](C#N)OC1
H -0.951 0.061 -2.028
H -1.790 0.995 1.521
C 1.851 -2.386 -0.616
C 0.381 -0.454 -0.412
N -1.220 4.055 1.904
C 0.411 -0.282 1.102
N 0.498 -1.862 -0.749
H -1.745 -0.536 -0.574
C -0.988 1.583 1.055
H -2.125 1.905 -0.742
H 1.889 -3.388 -1.038
C -0.934 0.101 -0.938
H 2.122 -2.465 0.435
C -1.099 2.961 1.552
C -1.140 1.533 -0.462
H -0.393 2.196 -0.901
H 2.605 -1.766 -1.116
O 0.265 1.084 1.469
H 1.209 0.140 -0.829
H -0.391 -0.884 1.543
H 1.360 -0.598 1.527
H 0.186 -1.993 -1.703